Calculated effects of one substituent (isolated molecules, 298.15 K, machine-learned potential, ±2 kJ/mol)

Bond dissociation enthalpy

substituent	molecule	product	bond dissociation enthalpy (kJ/mol)
H	CC(=O)Oc1cccnc1	CC(=O)Oc1[c]ccnc1 + [H]	472
hydroxymethyl	CC(=O)Oc1cccnc1CO	CC(=O)Oc1[c]ccnc1CO + [H]	474
acetamido	CC(=O)Nc1ncccc1OC(C)=O	CC(=O)Nc1ncc[c]c1OC(C)=O + [H]	474
ethyl	CCc1ncccc1OC(C)=O	CCc1ncc[c]c1OC(C)=O + [H]	475
isopropyl	CC(=O)Oc1cccnc1C(C)C	CC(=O)Oc1[c]ccnc1C(C)C + [H]	476
aminomethyl	CC(=O)Oc1cccnc1CN	CC(=O)Oc1[c]ccnc1CN + [H]	476
benzyl	CC(=O)Oc1cccnc1Cc1ccccc1	CC(=O)Oc1[c]ccnc1Cc1ccccc1 + [H]	477
cyclopropyl	CC(=O)Oc1cccnc1C1CC1	CC(=O)Oc1[c]ccnc1C1CC1 + [H]	477
acetoxy	CC(=O)Oc1cccnc1OC(C)=O	CC(=O)Oc1[c]ccnc1OC(C)=O + [H]	477
phenyl	CC(=O)Oc1cccnc1-c1ccccc1	CC(=O)Oc1[c]ccnc1-c1ccccc1 + [H]	478
methylthio	CSc1ncccc1OC(C)=O	CSc1ncc[c]c1OC(C)=O + [H]	478
ethynyl	C#Cc1ncccc1OC(C)=O	C#Cc1ncc[c]c1OC(C)=O + [H]	479
acetyl	CC(=O)Oc1cccnc1C(C)=O	CC(=O)Oc1[c]ccnc1C(C)=O + [H]	479
methoxycarbonyl	COC(=O)c1ncccc1OC(C)=O	COC(=O)c1ncc[c]c1OC(C)=O + [H]	479
formyl	CC(=O)Oc1cccnc1C=O	CC(=O)Oc1[c]ccnc1C=O + [H]	480
hydroxy	CC(=O)Oc1cccnc1O	CC(=O)Oc1[c]ccnc1O + [H]	480
carbamoyl	CC(=O)Oc1cccnc1C(N)=O	CC(=O)Oc1[c]ccnc1C(N)=O + [H]	480
cyano	CC(=O)Oc1cccnc1C#N	CC(=O)Oc1[c]ccnc1C#N + [H]	481
carboxy	CC(=O)Oc1cccnc1C(=O)O	CC(=O)Oc1[c]ccnc1C(=O)O + [H]	481
nitro	CC(=O)Oc1cccnc1[N+](=O)[O-]	CC(=O)Oc1[c]ccnc1[N+](=O)[O-] + [H]	482

Proton affinity

substituent	molecule	product	proton affinity (kJ/mol)
cyano	N#CC(O)C(=O)CO	N#CC(O)C(=[OH+])CO	762
trifluoromethoxy	O=C(CO)C(O)OC(F)(F)F	OCC(=[OH+])C(O)OC(F)(F)F	778
trifluoromethyl	O=C(CO)C(O)C(F)(F)F	OCC(=[OH+])C(O)C(F)(F)F	783
carboxy	O=C(O)C(O)C(=O)CO	O=C(O)C(O)C(=[OH+])CO	793
acetyl	CC(=O)C(O)C(=O)CO	CC(=O)C(O)C(=[OH+])CO	801
fluoromethyl	O=C(CO)C(O)CF	OCC(=[OH+])C(O)CF	811
methoxy	COC(O)C(=O)CO	COC(O)C(=[OH+])CO	811
phenoxy	O=C(CO)C(O)Oc1ccccc1	OCC(=[OH+])C(O)Oc1ccccc1	812
H	O=C(CO)CO	OCC(=[OH+])CO	815
4-(trifluoromethyl)phenyl	O=C(CO)C(O)c1ccc(C(F)(F)F)cc1	OCC(=[OH+])C(O)c1ccc(C(F)(F)F)cc1	818
4-fluorophenyl	O=C(CO)C(O)c1ccc(F)cc1	OCC(=[OH+])C(O)c1ccc(F)cc1	829
ethyl	CCC(O)C(=O)CO	CCC(O)C(=[OH+])CO	829
isopropenyl	C=C(C)C(O)C(=O)CO	C=C(C)C(O)C(=[OH+])CO	831
2-thienyl	O=C(CO)C(O)c1cccs1	OCC(=[OH+])C(O)c1cccs1	835
benzyl	O=C(CO)C(O)Cc1ccccc1	OCC(=[OH+])C(O)Cc1ccccc1	843
4-methylphenyl	Cc1ccc(C(O)C(=O)CO)cc1	Cc1ccc(C(O)C(=[OH+])CO)cc1	844